Computed bond lengths and angles (isolated molecules, atoms numbered as in the SMILES, hydrogens last)

CSc1c(OC(F)(F)F)cc(CSc2ccccn2)cc1P(C)C

bond: length (Å)
C1-S2: 1.806
S2-C3: 1.769
C3:C4: 1.393
C4-O5: 1.398
O5-C6: 1.348
C6-F7: 1.329
C6-F8: 1.320
C6-F9: 1.338
C4:C10: 1.385
C10:C11: 1.389
C11-C12: 1.502
C12-S13: 1.811
S13-C14: 1.763
C14:C15: 1.400
C15:C16: 1.382
C16:C17: 1.393
C17:C18: 1.384
C18:N19: 1.340
C11:C20: 1.395
C20:C21: 1.394
C21-P22: 1.836
P22-C23: 1.838
P22-C24: 1.841
C21:C3: 1.409
N19:C14: 1.328
C1-H25: 1.087
C1-H26: 1.088
C1-H27: 1.087
C10-H28: 1.079
C12-H29: 1.090
C12-H30: 1.086
C15-H31: 1.081
C16-H32: 1.081
C17-H33: 1.079
C18-H34: 1.082
C20-H35: 1.082
C23-H36: 1.091
C23-H37: 1.090
C23-H38: 1.089
C24-H39: 1.090
C24-H40: 1.087
C24-H41: 1.090

angle: value (degrees)
C1-S2-C3: 98.9
S2-C3-C4: 120.5
S2-C3-C21: 120.9
C4-C3-C21: 118.6
C3-C4-O5: 118.5
C3-C4-C10: 122.5
O5-C4-C10: 118.9
C4-O5-C6: 116.5
O5-C6-F7: 112.9
O5-C6-F8: 107.7
O5-C6-F9: 112.3
F7-C6-F8: 109.0
F7-C6-F9: 106.9
F8-C6-F9: 108.0

CSc1c(S(=O)(=O)[C@H]2CCSC2)cc2[nH]cnc2c1OC(F)(F)F

bond: length (Å)
C1-S2: 1.807
S2-C3: 1.772
C3:C4: 1.421
C4-S5: 1.785
S5=O6: 1.438
S5=O7: 1.434
S5-C8: 1.783
C8-C9: 1.527
C9-C10: 1.523
C10-S11: 1.826
S11-C12: 1.824
C4:C13: 1.386
C13:C14: 1.388
C14:N15: 1.375
N15:C16: 1.367
C16:N17: 1.306
N17:C18: 1.381
C18:C19: 1.399
C19-O20: 1.383
O20-C21: 1.356
C21-F22: 1.332
C21-F23: 1.328
C21-F24: 1.318
C19:C3: 1.393
C12-C8: 1.522
C18:C14: 1.402
C1-H25: 1.087
C1-H26: 1.085
C1-H27: 1.088
C8-H28: 1.089
C9-H29: 1.090
C9-H30: 1.089
C10-H31: 1.088
C10-H32: 1.087
C12-H33: 1.088
C12-H34: 1.089
C13-H35: 1.080
N15-H36: 1.003
C16-H37: 1.077

angle: value (degrees)
C1-S2-C3: 99.6
S2-C3-C4: 122.7
S2-C3-C19: 118.9
C4-C3-C19: 118.4
C3-C4-S5: 122.9
C3-C4-C13: 122.8
S5-C4-C13: 114.2
C4-S5-O6: 106.0
C4-S5-O7: 109.6
C4-S5-C8: 105.3
O6-S5-O7: 119.0
O6-S5-C8: 107.3
O7-S5-C8: 108.7
S5-C8-C9: 109.6

CSc1c(S(N)(=O)=O)ccc2c1C[C@](O)(F)C2

bond: length (Å)
C1-S2: 1.810
S2-C3: 1.776
C3:C4: 1.407
C4-S5: 1.780
S5-N6: 1.628
S5=O7: 1.425
S5=O8: 1.425
C4:C9: 1.392
C9:C10: 1.392
C10:C11: 1.383
C11:C12: 1.398
C12-C13: 1.504
C13-C14: 1.525
C14-O15: 1.376
C14-F16: 1.395
C14-C17: 1.532
C12:C3: 1.391
C17-C11: 1.504
C1-H18: 1.087
C1-H19: 1.085
C1-H20: 1.088
N6-H21: 1.010
N6-H22: 1.013
C9-H23: 1.080
C10-H24: 1.081
C13-H25: 1.087
C13-H26: 1.091
O15-H27: 0.961
C17-H28: 1.091
C17-H29: 1.089

angle: value (degrees)
C1-S2-C3: 100.4
S2-C3-C4: 123.7
S2-C3-C12: 118.6
C4-C3-C12: 117.6
C3-C4-S5: 122.5
C3-C4-C9: 121.1
S5-C4-C9: 116.4
C4-S5-N6: 107.6
C4-S5-O7: 106.7
C4-S5-O8: 107.5
N6-S5-O7: 106.2
N6-S5-O8: 106.8
O7-S5-O8: 121.3
C4-C9-C10: 120.5

CSc1c(Sc2ccsn2)cc2c(c1O[C@]13C[C@H]1CCS3)CCC2

bond: length (Å)
C1-S2: 1.807
S2-C3: 1.766
C3:C4: 1.407
C4-S5: 1.766
S5-C6: 1.755
C6:C7: 1.425
C7:C8: 1.365
C8:S9: 1.700
S9:N10: 1.650
C4:C11: 1.395
C11:C12: 1.385
C12:C13: 1.393
C13:C14: 1.387
C14-O15: 1.379
O15-C16: 1.401
C16-C17: 1.494
C17-C18: 1.519
C18-C19: 1.506
C19-C20: 1.531
C20-S21: 1.815
C13-C22: 1.506
C22-C23: 1.539
C23-C24: 1.538
C14:C3: 1.404
C18-C16: 1.497
N10:C6: 1.316
C24-C12: 1.507
S21-C16: 1.805
C1-H25: 1.086
C1-H26: 1.088
C1-H27: 1.087
C7-H28: 1.078
C8-H29: 1.077
C11-H30: 1.081
C17-H31: 1.081
C17-H32: 1.082
C18-H33: 1.081
C19-H34: 1.091
C19-H35: 1.091
C20-H36: 1.088
C20-H37: 1.087
C22-H38: 1.094
C22-H39: 1.087
C23-H40: 1.091
C23-H41: 1.088
C24-H42: 1.093
C24-H43: 1.089

angle: value (degrees)
C1-S2-C3: 100.1
S2-C3-C4: 121.0
S2-C3-C14: 120.5
C4-C3-C14: 118.4
C3-C4-S5: 121.9
C3-C4-C11: 121.0
S5-C4-C11: 117.1
C4-S5-C6: 101.7
S5-C6-C7: 120.7
S5-C6-N10: 122.8
C7-C6-N10: 116.5
C6-C7-C8: 109.8
C7-C8-S9: 109.3
C8-S9-N10: 95.4

CSc1c(Sc2cocn2)ccn1/C=C\CO

bond: length (Å)
C1-S2: 1.812
S2-C3: 1.738
C3:C4: 1.381
C4-S5: 1.752
S5-C6: 1.749
C6:C7: 1.353
C7:O8: 1.366
O8:C9: 1.350
C9:N10: 1.288
C4:C11: 1.422
C11:C12: 1.368
C12:N13: 1.380
N13-C14: 1.401
C14=C15: 1.338
C15-C16: 1.498
C16-O17: 1.429
N13:C3: 1.389
N10:C6: 1.397
C1-H18: 1.088
C1-H19: 1.088
C1-H20: 1.087
C7-H21: 1.073
C9-H22: 1.075
C11-H23: 1.076
C12-H24: 1.076
C14-H25: 1.080
C15-H26: 1.082
C16-H27: 1.088
C16-H28: 1.091
O17-H29: 0.959

angle: value (degrees)
C1-S2-C3: 100.0
S2-C3-C4: 129.7
S2-C3-N13: 123.1
C4-C3-N13: 107.2
C3-C4-S5: 125.2
C3-C4-C11: 107.9
S5-C4-C11: 126.9
C4-S5-C6: 99.5
S5-C6-C7: 127.3
S5-C6-N10: 123.9
C7-C6-N10: 108.7
C6-C7-O8: 108.3
C7-O8-C9: 103.9
O8-C9-N10: 115.3

CSc1c([N+](=O)[O-])nnnc1S(=O)(=O)NC(=O)/C=N\O

bond: length (Å)
C1-S2: 1.813
S2-C3: 1.762
C3:C4: 1.386
C4-N5: 1.470
N5=O6: 1.220
N5-O7: 1.214
C4:N8: 1.320
N8:N9: 1.321
N9:N10: 1.318
N10:C11: 1.332
C11-S12: 1.799
S12=O13: 1.421
S12=O14: 1.416
S12-N15: 1.642
N15-C16: 1.386
C16=O17: 1.208
C16-C18: 1.495
C18=N19: 1.278
N19-O20: 1.390
C11:C3: 1.391
C1-H21: 1.085
C1-H22: 1.087
C1-H23: 1.086
N15-H24: 1.011
C18-H25: 1.081
O20-H26: 0.960

angle: value (degrees)
C1-S2-C3: 99.1
S2-C3-C4: 122.8
S2-C3-C11: 126.2
C4-C3-C11: 110.8
C3-C4-N5: 119.9
C3-C4-N8: 126.0
N5-C4-N8: 114.1
C4-N5-O6: 115.6
C4-N5-O7: 116.8
O6-N5-O7: 127.6
C4-N8-N9: 118.6
N8-N9-N10: 120.6
N9-N10-C11: 120.5
N10-C11-S12: 115.2